Enthalpies of isomers of C8H13N3O2 (computed, isolated molecules, 298.15 K, ±0.2 kcal/mol):

isomer	relative enthalpy (kcal/mol)
CC(C)c1cc(NO)[nH]c1/C=N/O	0.8
CC(C)c1cc(NO)[nH]c1/C=N\O	0.0